Tautomeric equilibria (computed, gas phase, 298.15 K, machine-learned potential, ±1.5 kJ/mol)

tautomer A	tautomer B	ΔH (A to B) (kJ/mol)	ΔG (A to B) (kJ/mol)
N#CC1CC(F)OC1=O	N#CC1=C(O)OC(F)C1	60.8	60.3
CP(C)C1COC(=O)C1	CP(C)C1C=C(O)OC1	99.1	99.0
CC(=O)OC=[N+]=[N-]	C=C(O)OC=[N+]=[N-]	114.5	116.5
CC(=O)C=CCF	C=C(O)C=CCF	43.3	45.6